**Calculated bonds broken and formed (gas phase, 298.15 K, bond dissociation enthalpies in kcal/mol, ±0.6 kcal/mol)**

C=CCS(=O)(=O)NCC(=O)OC + methane (C) -> C=CCS(C)(=O)=O + COC(=O)CN: ΔH 5.7 kcal/mol
  broken: S-N in C=CCS(=O)(=O)NCC(=O)OC 74.0, C-H in methane (C) 104.7
  formed: S-C in C=CCS(C)(=O)=O 72.4, N-H in COC(=O)CN 100.6